Calculated conformers (isolated molecules, atoms numbered as in the SMILES, hydrogens last, machine-learned potential, ±0.1 kcal/mol):

O=[N+]([O-])c1cncc(S)c1

| conformer | shape | relative energy (kcal/mol) |
| --- | --- | --- |
| 1 | O1-N2-C4-C5 -1°; C7-C8-S9-H13 0° | 0.00 |
| 2 | O1-N2-C4-C5 -1°; C7-C8-S9-H13 178° | 0.21 |

C=C/C=C/N(C)Cc1ccc([N+](=O)[O-])cc1

| conformer | shape | relative energy (kcal/mol) |
| --- | --- | --- |
| 1 | C1-C2-C3-C4 180°; C3-C4-N5-C6 -5°; C4-N5-C7-C8 89°; N5-C7-C8-C9 -44°; C10-C11-N12-O13 179° | 0.00 |
| 2 | C1-C2-C3-C4 -180°; C3-C4-N5-C6 6°; C4-N5-C7-C8 -86°; N5-C7-C8-C9 -117°; C10-C11-N12-O13 -179° | 0.06 |
| 3 | C1-C2-C3-C4 -179°; C3-C4-N5-C6 8°; C4-N5-C7-C8 149°; N5-C7-C8-C9 150°; C10-C11-N12-O13 -177° | 0.08 |
| 4 | C1-C2-C3-C4 179°; C3-C4-N5-C6 -148°; C4-N5-C7-C8 73°; N5-C7-C8-C9 -152°; C10-C11-N12-O13 1° | 0.52 |
| 5 | C1-C2-C3-C4 -180°; C3-C4-N5-C6 158°; C4-N5-C7-C8 87°; N5-C7-C8-C9 -28°; C10-C11-N12-O13 179° | 0.90 |

C=C/C=C\N(C)Cc1ccc([N+](=O)[O-])cc1

| conformer | shape | relative energy (kcal/mol) |
| --- | --- | --- |
| 1 | C1-C2-C3-C4 -178°; C3-C4-N5-C6 2°; C4-N5-C7-C8 89°; N5-C7-C8-C9 -29°; C10-C11-N12-O13 1° | 0.00 |
| 2 | C1-C2-C3-C4 179°; C3-C4-N5-C6 -2°; C4-N5-C7-C8 -91°; N5-C7-C8-C9 46°; C10-C11-N12-O13 -179° | 0.02 |
| 3 | C1-C2-C3-C4 174°; C3-C4-N5-C6 172°; C4-N5-C7-C8 135°; N5-C7-C8-C9 165°; C10-C11-N12-O13 1° | 0.05 |

Cc1ccc([SiH2]OCc2ccncc2)cc1

| conformer | shape | relative energy (kcal/mol) |
| --- | --- | --- |
| 1 | C4-C5-Si6-O7 -66°; C5-Si6-O7-C8 -48°; Si6-O7-C8-C9 87°; O7-C8-C9-C10 -129° | 0.00 |
| 2 | C4-C5-Si6-O7 95°; C5-Si6-O7-C8 -74°; Si6-O7-C8-C9 69°; O7-C8-C9-C10 -136° | 0.30 |
| 3 | C4-C5-Si6-O7 78°; C5-Si6-O7-C8 75°; Si6-O7-C8-C9 -67°; O7-C8-C9-C10 132° | 0.32 |
| 4 | C4-C5-Si6-O7 67°; C5-Si6-O7-C8 41°; Si6-O7-C8-C9 61°; O7-C8-C9-C10 55° | 0.87 |
| 5 | C4-C5-Si6-O7 113°; C5-Si6-O7-C8 -43°; Si6-O7-C8-C9 -60°; O7-C8-C9-C10 120° | 0.88 |

Oc1coc(-c2ccccc2)n1

| conformer | shape | relative energy (kcal/mol) |
| --- | --- | --- |
| 1 | H13-O1-C2-C3 -180°; O4-C5-C6-C7 0° | 0.00 |
| 2 | H13-O1-C2-C3 -1°; O4-C5-C6-C7 180° | 2.91 |

C=C(/C=C\c1ccc([N+](=O)[O-])cc1)S(C)(=O)=O

| conformer | shape | relative energy (kcal/mol) |
| --- | --- | --- |
| 1 | C1-C2-C3-C4 45°; C3-C4-C5-C6 44°; C7-C8-N9-O10 -180°; C1-C2-S14-C15 -114° | 0.00 |
| 2 | C1-C2-C3-C4 -63°; C3-C4-C5-C6 139°; C7-C8-N9-O10 -179°; C1-C2-S14-C15 -121° | 0.07 |
| 3 | C1-C2-C3-C4 -64°; C3-C4-C5-C6 77°; C7-C8-N9-O10 1°; C1-C2-S14-C15 113° | 1.80 |